## Isomers (computed, isolated molecules, 298.15 K)

### C12H13NO (±3 kJ/mol)

isomer: relative enthalpy (kJ/mol)
CC(=O)NC=C=Cc1ccc(C)cc1: 0
C#CC[N@@]1C[C@@H]1c1ccc(OC)cc1: 250
Nc1ccc(/C=C/C=C/[C@@H]2CO2)cc1: 96
C=Cc1ccc2cc(N(C)C)oc2c1: 9

### C7H6O (±0.8 kJ/mol)

C#CC(=O)/C=C/C=C: 0
C#CC(=O)/C=C\C=C: 12

### C5H12N2S (±0.8 kJ/mol)

CSCN(C)/C=C\N: 0
CSCN(C)/C=C/N: 7